Geometry and vibrations (computed, gas phase, Å, at the energy minimum):

C=C(C)CN(C)/C=C/C, C8H15N

24
C8H15N
C 2.806 -1.333 -0.854
C 1.939 -0.457 -0.343
C 1.777 -0.247 1.132
C 1.055 0.367 -1.246
N -0.371 0.158 -1.044
C -0.831 -1.196 -1.236
C -0.997 0.907 -0.061
C -2.075 0.565 0.659
C -2.730 1.510 1.619
H 2.896 -1.470 -1.923
H 3.452 -1.924 -0.219
H 0.757 -0.474 1.447
H 2.466 -0.873 1.695
H 1.959 0.796 1.396
H 1.250 1.430 -1.085
H 1.295 0.141 -2.287
H -1.897 -1.189 -1.462
H -0.298 -1.635 -2.077
H -0.669 -1.829 -0.355
H -0.553 1.887 0.080
H -2.518 -0.416 0.542
H -3.748 1.756 1.313
H -2.793 1.083 2.621
H -2.171 2.443 1.688

Frequencies (harmonic, cm-1): 49, 71, 113, 161, 186, 191, 207, 245, 260, 339, 374, 384, 407, 472, 516, 616, 725, 783, 831, 876, 918, 951, 960, 977, 993, 1055, 1063, 1072, 1100, 1124, 1150, 1221, 1256, 1318, 1328, 1365, 1377, 1410, 1417, 1424, 1453, 1460, 1480, 1488, 1489, 1492, 1501, 1510, 1522, 1703, 1714, 2977, 3023, 3028, 3030, 3078, 3079, 3081, 3091, 3104, 3127, 3128, 3139, 3147, 3175, 3227
Zero-point energy: 565 kJ/mol
Entropy at 298.15 K (vibrations below 60 cm^-1 counted as 60): 428.0 J/(mol K)
Rotational constants (GHz): 2.909, 0.898, 0.787

O=S(=O)(CC(F)(F)F)NCCl, C3H5ClF3NO2S

16
C3H5ClF3NO2S
O -0.314 0.500 2.225
S -0.682 -0.185 1.038
O -1.699 -1.180 0.997
C 0.778 -0.985 0.392
C 2.033 -0.143 0.399
F 1.826 1.070 -0.135
F 2.975 -0.741 -0.334
F 2.521 0.033 1.619
N -1.118 0.963 -0.039
C -1.798 0.635 -1.243
Cl -0.711 0.086 -2.585
H 0.559 -1.296 -0.627
H 0.936 -1.860 1.020
H -0.507 1.767 -0.047
H -2.492 -0.174 -1.056
H -2.307 1.511 -1.625

Frequencies (harmonic, cm-1): 41, 50, 73, 137, 146, 223, 261, 283, 313, 344, 391, 469, 520, 524, 541, 552, 600, 678, 695, 767, 835, 875, 906, 1001, 1114, 1144, 1174, 1209, 1254, 1278, 1314, 1336, 1361, 1422, 1446, 1474, 1497, 3095, 3129, 3164, 3206, 3592
Zero-point energy: 266 kJ/mol
Entropy at 298.15 K (vibrations below 60 cm^-1 counted as 60): 441.9 J/(mol K)
Rotational constants (GHz): 1.060, 0.713, 0.510

Cc1ccc([Si](C)(C)C)cc1, C10H16Si

27
C10H16Si
C 0.710 0.603 -4.242
C 0.478 0.413 -2.770
C -0.796 0.562 -2.222
C -1.016 0.357 -0.866
C 0.025 -0.003 0.001
Si -0.303 -0.268 1.824
C 1.292 -0.718 2.684
C -1.550 -1.644 2.029
C -0.996 1.306 2.557
C 1.298 -0.145 -0.560
C 1.522 0.060 -1.918
H 0.026 1.342 -4.656
H 0.553 -0.332 -4.781
H 1.729 0.932 -4.439
H -1.621 0.844 -2.864
H -2.021 0.485 -0.478
H 2.037 0.071 2.579
H 1.718 -1.640 2.286
H 1.117 -0.867 3.751
H -2.481 -1.411 1.510
H -1.168 -2.580 1.620
H -1.787 -1.807 3.082
H -1.922 1.595 2.058
H -1.214 1.183 3.619
H -0.290 2.130 2.448
H 2.137 -0.416 0.070
H 2.521 -0.053 -2.321

Frequencies (harmonic, cm-1): 19, 30, 67, 109, 155, 161, 173, 183, 188, 197, 207, 273, 318, 353, 361, 400, 495, 596, 647, 656, 675, 700, 702, 722, 768, 771, 809, 817, 861, 863, 864, 874, 967, 988, 1008, 1041, 1064, 1129, 1135, 1211, 1246, 1285, 1287, 1292, 1294, 1344, 1417, 1420, 1458, 1459, 1461, 1470, 1471, 1478, 1497, 1497, 1541, 1601, 1652, 3026, 3026, 3028, 3038, 3104, 3107, 3108, 3110, 3113, 3114, 3114, 3127, 3149, 3162, 3174, 3179
Zero-point energy: 601 kJ/mol
Entropy at 298.15 K (vibrations below 60 cm^-1 counted as 60): 487.5 J/(mol K)
Rotational constants (GHz): 2.033, 0.509, 0.468

CC(=O)C/C=C/[C@@H]1C[C@@H]1c1ccc([N+](=O)[O-])cc1, C14H15NO3

33
C14H15NO3
C -4.058 -0.083 0.776
C -2.648 -0.262 1.271
O -1.998 0.663 1.707
C -2.081 -1.670 1.186
C -0.616 -1.713 1.463
C 0.294 -2.105 0.573
C 1.758 -2.056 0.778
C 2.388 -1.097 1.736
C 2.557 -0.855 0.261
C 1.890 0.255 -0.458
C 0.856 1.016 0.096
C 0.228 2.011 -0.641
C 0.655 2.253 -1.937
N -0.005 3.299 -2.722
O -0.950 3.884 -2.211
O 0.426 3.525 -3.844
C 1.688 1.532 -2.516
C 2.294 0.534 -1.769
H -4.705 -0.875 1.153
H -4.059 -0.155 -0.312
H -4.436 0.890 1.071
H -2.643 -2.274 1.906
H -2.310 -2.081 0.200
H -0.297 -1.349 2.432
H -0.039 -2.462 -0.398
H 2.269 -3.000 0.638
H 3.257 -1.421 2.287
H 1.737 -0.424 2.274
H 3.524 -1.114 -0.149
H 0.509 0.834 1.101
H -0.579 2.589 -0.219
H 1.997 1.753 -3.525
H 3.096 -0.043 -2.209

Frequencies (harmonic, cm-1): 18, 35, 42, 48, 71, 81, 99, 107, 143, 174, 204, 248, 264, 312, 339, 344, 386, 421, 429, 467, 478, 531, 546, 564, 625, 636, 644, 710, 760, 766, 786, 808, 844, 849, 861, 867, 879, 886, 914, 966, 984, 992, 998, 1024, 1032, 1045, 1048, 1080, 1114, 1132, 1132, 1135, 1146, 1185, 1198, 1207, 1222, 1248, 1312, 1330, 1336, 1348, 1370, 1386, 1398, 1401, 1414, 1452, 1454, 1473, 1486, 1502, 1540, 1579, 1648, 1651, 1727, 1772, 3018, 3044, 3073, 3116, 3128, 3150, 3152, 3165, 3167, 3170, 3183, 3222, 3233, 3234, 3241
Zero-point energy: 694 kJ/mol
Entropy at 298.15 K (vibrations below 60 cm^-1 counted as 60): 560.2 J/(mol K)
Rotational constants (GHz): 0.502, 0.306, 0.208

CC(=O)C/C=C/[C@@H]1C[C@H]1c1ccc([N+](=O)[O-])cc1, C14H15NO3

33
C14H15NO3
C -0.936 -2.990 5.147
C -0.666 -1.952 4.088
O 0.407 -1.401 3.988
C -1.827 -1.626 3.165
C -1.498 -0.596 2.137
C -1.609 -0.798 0.823
C -1.274 0.204 -0.200
C -1.995 0.197 -1.528
C -0.562 -0.235 -1.460
C 0.518 0.620 -2.025
C 0.406 1.169 -3.303
C 1.424 1.949 -3.836
C 2.554 2.172 -3.068
N 3.635 2.996 -3.624
O 3.486 3.441 -4.752
O 4.620 3.185 -2.925
C 2.701 1.646 -1.793
C 1.674 0.868 -1.279
H -1.700 -2.621 5.833
H -0.026 -3.203 5.697
H -1.324 -3.902 4.695
H -2.656 -1.298 3.802
H -2.162 -2.554 2.695
H -1.132 0.357 2.501
H -1.957 -1.762 0.459
H -0.987 1.178 0.176
H -2.208 1.156 -1.977
H -2.749 -0.561 -1.680
H -0.381 -1.300 -1.533
H -0.487 0.982 -3.883
H 1.355 2.379 -4.823
H 3.598 1.850 -1.230
H 1.761 0.451 -0.285

Frequencies (harmonic, cm-1): 9, 12, 22, 43, 54, 58, 87, 96, 127, 161, 184, 229, 267, 274, 322, 359, 386, 418, 425, 466, 468, 498, 518, 537, 611, 633, 639, 706, 754, 772, 790, 825, 854, 863, 865, 874, 885, 922, 949, 962, 979, 982, 988, 1001, 1035, 1036, 1069, 1103, 1109, 1117, 1121, 1133, 1176, 1194, 1194, 1212, 1235, 1250, 1285, 1317, 1331, 1339, 1342, 1378, 1387, 1398, 1431, 1441, 1455, 1475, 1487, 1500, 1538, 1582, 1649, 1651, 1729, 1778, 3016, 3045, 3066, 3115, 3122, 3140, 3143, 3161, 3164, 3165, 3189, 3192, 3234, 3234, 3234
Zero-point energy: 691 kJ/mol
Entropy at 298.15 K (vibrations below 60 cm^-1 counted as 60): 574.0 J/(mol K)
Rotational constants (GHz): 0.927, 0.135, 0.120

CC(=O)C/C=C\[C@@H]1C[C@H]1c1ccc([N+](=O)[O-])cc1, C14H15NO3

33
C14H15NO3
C 2.208 2.766 -2.492
C 1.901 2.308 -1.093
O 0.789 2.394 -0.615
C 3.047 1.694 -0.310
C 3.296 0.289 -0.800
C 2.560 -0.771 -0.449
C 1.413 -0.761 0.472
C 1.166 -1.973 1.342
C 0.251 -1.681 0.188
C -1.150 -1.241 0.443
C -2.095 -2.184 0.860
C -3.411 -1.821 1.095
C -3.770 -0.493 0.912
N -5.159 -0.095 1.168
O -5.447 1.085 1.028
O -5.946 -0.967 1.507
C -2.862 0.467 0.500
C -1.546 0.084 0.263
H 2.736 1.983 -3.035
H 2.869 3.633 -2.446
H 1.293 3.033 -3.011
H 2.777 1.705 0.744
H 3.946 2.296 -0.448
H 4.107 0.144 -1.502
H 2.820 -1.738 -0.870
H 1.149 0.194 0.904
H 0.783 -1.793 2.335
H 1.853 -2.801 1.250
H 0.371 -2.325 -0.675
H -1.789 -3.211 1.006
H -4.151 -2.535 1.419
H -3.183 1.489 0.370
H -0.828 0.826 -0.061

Frequencies (harmonic, cm-1): 16, 30, 41, 50, 57, 78, 84, 121, 132, 169, 192, 232, 257, 303, 348, 378, 403, 419, 433, 491, 514, 524, 532, 576, 612, 639, 643, 708, 735, 762, 780, 823, 852, 856, 869, 880, 888, 921, 942, 966, 982, 987, 990, 1013, 1034, 1047, 1053, 1064, 1109, 1115, 1128, 1133, 1157, 1200, 1204, 1212, 1245, 1261, 1277, 1307, 1316, 1326, 1345, 1386, 1396, 1405, 1436, 1459, 1470, 1484, 1491, 1500, 1540, 1581, 1649, 1652, 1699, 1767, 3044, 3062, 3115, 3124, 3138, 3140, 3144, 3166, 3177, 3186, 3190, 3202, 3234, 3234, 3236
Zero-point energy: 694 kJ/mol
Entropy at 298.15 K (vibrations below 60 cm^-1 counted as 60): 564.1 J/(mol K)
Rotational constants (GHz): 0.785, 0.195, 0.162